**Geometry, computed (gas phase, Å, at the energy minimum)**

O=S(=O)([C@@H]1C[C@@H](F)CN1)[C@]12CCC[C@@H]1S[C@@H]1CCCC[C@@H]12, C15H24FNO2S2:

45
C15H24FNO2S2
C 1.556 -1.106 -2.074
N -2.847 1.170 -0.209
H 3.227 2.724 0.419
O -1.360 -1.388 -1.786
F -4.989 -0.785 0.943
S -0.772 -0.211 -1.192
H 2.974 2.430 2.678
C 0.763 -3.028 -0.665
C 0.968 -0.588 -0.741
C 2.184 2.882 0.704
C -2.615 -0.938 0.770
H 2.290 -1.880 0.201
H -0.315 -3.159 -0.664
C 1.269 -2.638 -2.082
H -4.142 -1.785 -0.565
C 1.148 1.324 2.446
H -2.472 1.883 -0.821
C 1.305 2.005 -0.184
H -2.090 -1.877 0.632
H -1.171 0.714 0.979
H 1.145 -0.599 -2.944
H -3.648 0.089 -1.873
S 0.668 -1.356 1.794
H 1.230 -3.939 -0.295
H 0.255 2.189 0.039
H 1.437 2.263 -1.234
C -1.832 0.262 0.248
H -2.812 -0.801 1.831
C -3.894 0.362 -0.844
H 2.629 -0.910 -2.055
H 2.726 0.449 -0.269
H -4.848 0.883 -0.826
O -0.689 0.975 -2.013
C 1.679 0.540 0.039
H 1.192 1.032 3.496
C 1.195 -1.817 0.135
H 2.179 -3.183 -2.328
C -3.950 -0.889 0.020
H 0.519 -2.881 -2.829
C 2.000 2.573 2.208
H 1.968 3.931 0.507
H 1.534 3.417 2.715
C 1.642 0.182 1.574
H 2.661 -0.060 1.886
H 0.102 1.542 2.230

Rotational constants (GHz): 0.369, 0.242, 0.206

O=S(=O)([C@@H]1C[C@H](F)CN1)[C@@]12CCC[C@@H]1S[C@@H]1CCCC[C@H]12, C15H24FNO2S2:

45
C15H24FNO2S2
C -1.894 -0.155 2.119
C 0.993 -1.682 1.094
C 2.252 2.617 0.084
S 0.025 1.401 1.127
O -0.801 2.581 1.149
H -0.702 -3.573 -1.118
H 0.680 -3.811 1.072
H 1.967 3.267 0.909
H 1.572 0.618 -0.460
H -4.053 -0.400 2.363
O 0.845 1.095 2.266
H -1.059 -2.100 0.804
H -4.268 0.088 -0.261
H -3.633 1.402 0.737
C 1.138 1.597 -0.261
C 2.370 3.451 -1.192
H 1.152 3.348 -2.997
H -1.444 -0.885 2.789
H -1.857 1.259 -0.802
C -2.093 0.327 -0.301
H 3.181 2.119 0.346
H 0.932 -1.611 2.179
C 1.415 -3.229 -0.862
H -0.183 2.815 -1.156
C -1.056 -0.008 0.823
C -3.282 -0.536 1.607
H 0.093 -2.953 -2.561
H 0.356 -0.746 -1.503
N 0.450 2.075 -1.454
C -0.335 -1.467 -1.056
C -0.352 -1.332 0.463
H -3.300 -1.579 1.286
H 3.396 3.642 -1.500
C 0.060 -2.873 -1.473
F 1.772 4.691 -0.979
H 1.771 -0.980 0.789
S -2.016 -1.010 -1.539
C -3.454 0.379 0.400
H 2.182 -2.566 -1.273
C 1.394 -3.092 0.659
H 2.371 -3.342 1.073
H 2.139 1.909 -2.677
H 1.693 -4.245 -1.145
C 1.537 2.696 -2.218
H -1.955 0.796 2.650

Rotational constants (GHz): 0.378, 0.225, 0.197

COCC(=O)C(=O)CF, C5H7FO3:

16
C5H7FO3
C -1.575 0.057 0.637
C 2.701 -0.084 -0.553
C -0.322 0.101 -0.241
H 0.379 2.020 0.321
H 1.082 0.705 1.243
H -3.008 -0.443 -0.871
H 2.164 -0.990 -0.833
H 3.096 -0.191 0.461
O -1.634 0.677 1.669
O -0.280 -0.571 -1.245
C -2.695 -0.809 0.108
C 0.791 1.014 0.231
H 3.524 0.071 -1.243
O 1.872 1.060 -0.644
H -2.340 -1.833 -0.011
F -3.754 -0.785 0.970

Rotational constants (GHz): 4.365, 0.769, 0.687

CCC(=N)OCBr, C4H8BrNO:

15
C4H8BrNO
H 0.430 0.272 -1.954
O 0.805 0.462 0.595
H 0.945 -1.819 -0.692
C -0.398 0.511 -0.029
H 0.146 0.611 2.549
H 0.615 2.151 1.773
H -1.294 -0.070 -1.850
C -0.339 -0.205 -1.345
C -0.018 -1.688 -1.180
H 0.017 -2.177 -2.151
Br 2.613 0.898 2.549
N -1.376 1.100 0.524
C 0.828 1.092 1.856
H -2.197 1.045 -0.068
H -0.777 -2.183 -0.576

Rotational constants (GHz): 3.980, 0.704, 0.619

COc1ccc([C@@](N)(O)CC(C)(C)C)cc1, C13H21NO2:

37
C13H21NO2
C 0.152 -2.068 1.707
H 0.169 -4.639 2.746
H -1.450 -4.277 2.100
H -0.280 -2.399 2.639
C 0.944 -2.497 -0.527
N 2.016 1.673 1.420
O 2.124 1.475 -0.958
H 2.831 1.099 1.601
C 0.379 -2.959 0.661
H 2.322 2.631 1.302
C -0.500 -4.773 1.895
H -2.347 3.189 0.037
H 1.682 -0.809 -1.604
C 1.042 -0.249 0.367
H -1.251 -0.311 -0.799
C 0.489 -0.726 1.551
H 0.211 0.856 -2.530
H -0.403 2.094 1.047
H 1.115 -3.202 -1.328
C -0.400 1.748 -2.412
C -1.820 0.611 -0.700
H -2.730 2.946 -1.670
C -1.913 3.067 -0.957
H 0.224 2.610 -2.646
H -1.377 3.983 -1.208
H -2.225 0.652 0.313
O 0.085 -4.285 0.703
H -2.660 0.562 -1.396
H 0.315 -0.037 2.366
C 0.091 2.111 0.074
C -0.980 1.853 -1.003
H 0.473 3.127 -0.069
H -1.215 1.704 -3.137
H -0.672 -5.831 1.733
C 1.342 1.231 0.212
H 2.951 0.996 -0.856
C 1.268 -1.157 -0.669

Rotational constants (GHz): 0.898, 0.311, 0.283

C=C/C=C(/Cc1ccccc1)C(=O)CN, C13H15NO:

30
C13H15NO
C -0.253 -1.123 0.393
H 3.018 2.712 -2.553
H 0.658 -2.324 1.826
C 1.481 2.811 0.461
C 1.424 0.571 -0.451
H 1.227 3.499 1.254
H -2.408 -1.892 2.001
C 2.486 2.369 -1.677
N -2.762 0.297 -2.179
C -1.486 -0.489 -0.167
H -3.563 -0.138 -1.739
H 2.457 4.301 -0.738
H -0.350 -3.413 3.701
H 1.834 -1.435 0.175
C 1.042 -0.890 -0.342
H 0.566 1.132 1.435
H -2.176 -3.326 3.969
C 2.111 1.034 -1.573
H -1.437 -1.317 -2.122
H 0.988 -1.311 -1.349
C 1.109 1.474 0.564
C -1.553 -0.322 -1.681
C -1.316 -3.045 3.380
H -2.789 1.262 -1.873
C -1.440 -2.266 2.296
H -0.689 0.256 -2.010
C -0.285 -1.895 1.499
O -2.417 -0.140 0.532
C 2.170 3.262 -0.659
H 2.353 0.344 -2.371

Rotational constants (GHz): 0.864, 0.379, 0.313